# Interaction energies (computed, isolated molecules, molecules kept rigid in the shapes that they have in contact, zero with the same shapes far apart, from a machine-learned potential, ±0.004 eV)

## SC1=NOCC1 and C#C (acetylene), O···C

| distance (Å) | interaction energy (eV) |
| --- | --- |
| 2.78 | -0.075 |
| 2.98 | -0.157 |
| 3.18 | -0.175 |
| 3.38 | -0.165 |
| 3.58 | -0.145 |
| 3.88 | -0.112 |
| 4.18 | -0.083 |
| 4.68 | -0.051 |
| 5.18 | -0.032 |
| 6.18 | -0.014 |
| 7.18 | -0.007 |
| 9.18 | -0.002 |

## CC(C)C=C=O and CCl (chloromethane), C···Cl

| distance (Å) | interaction energy (eV) |
| --- | --- |
| 3.15 | -0.075 |
| 3.35 | -0.133 |
| 3.55 | -0.146 |
| 3.75 | -0.138 |
| 3.95 | -0.123 |
| 4.25 | -0.098 |
| 4.55 | -0.076 |
| 5.05 | -0.049 |
| 5.55 | -0.032 |
| 6.55 | -0.016 |
| 7.55 | -0.009 |
| 9.55 | -0.003 |

## N=C(N)CF and CC=O (acetaldehyde), H···O

| distance (Å) | interaction energy (eV) |
| --- | --- |
| 1.73 | -0.153 |
| 1.93 | -0.268 |
| 2.13 | -0.294 |
| 2.33 | -0.280 |
| 2.53 | -0.250 |
| 2.83 | -0.199 |
| 3.13 | -0.155 |
| 3.63 | -0.102 |
| 4.13 | -0.068 |
| 5.13 | -0.033 |
| 6.13 | -0.018 |
| 8.13 | -0.008 |

## C=CP and FC(F)F (fluoroform), P···C

| distance (Å) | interaction energy (eV) |
| --- | --- |
| 3.69 | -0.061 |
| 3.89 | -0.102 |
| 4.09 | -0.112 |
| 4.29 | -0.107 |
| 4.49 | -0.095 |
| 4.79 | -0.075 |
| 5.09 | -0.057 |
| 5.59 | -0.035 |
| 6.09 | -0.021 |
| 7.09 | -0.008 |
| 8.09 | -0.004 |
| 10.09 | -0.001 |